Computed exchange of chlorine for hydroxyl with O by substituent (gas phase, 298.15 K, ±0.03 eV):

{"substituent": "difluoromethyl", "molecule": "FC(F)C(Cl)CCc1cccs1", "product": "OC(CCc1cccs1)C(F)F + Cl", "reaction_enthalpy_ev": 0.172}
{"substituent": "phenyl", "molecule": "ClC(CCc1cccs1)c1ccccc1", "product": "OC(CCc1cccs1)c1ccccc1 + Cl", "reaction_enthalpy_ev": 0.202}
{"substituent": "4-fluorophenyl", "molecule": "Fc1ccc(C(Cl)CCc2cccs2)cc1", "product": "OC(CCc1cccs1)c1ccc(F)cc1 + Cl", "reaction_enthalpy_ev": 0.202}
{"substituent": "isopropyl", "molecule": "CC(C)C(Cl)CCc1cccs1", "product": "CC(C)C(O)CCc1cccs1 + Cl", "reaction_enthalpy_ev": 0.291}
{"substituent": "cyclobutyl", "molecule": "ClC(CCc1cccs1)C1CCC1", "product": "OC(CCc1cccs1)C1CCC1 + Cl", "reaction_enthalpy_ev": 0.298}